## Computed conformers (isolated molecules, atoms numbered as in the SMILES, hydrogens last, ±0.004 eV)

### CNC1(NC(=O)c2cncc3cnncc23)CCCCC1

conformer  shape                                                                                                                                       ΔE (eV)
1          C1-N2-C3-N4 53°; N2-C3-N4-C5 51°; C3-N4-C5-O6 4°; N4-C5-C7-C8 -40°; N2 on C3 equatorial; N4 on C3 axial                                     0.000
2          C1-N2-C3-N4 80°; N2-C3-N4-C5 178°; C3-N4-C5-O6 6°; N4-C5-C7-C8 -41°; N2 on C3 axial; N4 on C3 equatorial                                    0.104
3          C1-N2-C3-N4 -174°; N2-C3-N4-C5 -58°; C3-N4-C5-O6 -4°; N4-C5-C7-C8 39°; N2 on C3 equatorial; N4 on C3 axial; hydrogen bond N2-H···O6 2.24 Å  0.136
4          C1-N2-C3-N4 -71°; N2-C3-N4-C5 93°; C3-N4-C5-O6 13°; N4-C5-C7-C8 46°; N2 on C3 equatorial; N4 on C3 axial                                    0.172
5          C1-N2-C3-N4 46°; N2-C3-N4-C5 51°; C3-N4-C5-O6 4°; N4-C5-C7-C8 -40°                                                                          0.228

### CN[C@@]1(NC(C)=O)C[C@@H](C[C@H]2CCCS2)[C@H]2NCNC[C@@H]21

conformer  shape                                                                                                                                                                      ΔE (eV)
1          C1-N2-C3-N4 -58°; N2-C3-N4-C5 -44°; C3-N4-C5-C6 172°; C8-C9-C10-C11 -163°; C9-C10-C11-C12 77°; C9 on C16 equatorial; C3 on C21 equatorial; hydrogen bond N2-H···O7 2.21 Å  0.000
2          C1-N2-C3-N4 63°; N2-C3-N4-C5 174°; C3-N4-C5-C6 -174°; C8-C9-C10-C11 -70°; C9-C10-C11-C12 -178°; C9 on C16 equatorial; C3 on C21 equatorial                                 0.085
3          C1-N2-C3-N4 77°; N2-C3-N4-C5 172°; C3-N4-C5-C6 -168°; C8-C9-C10-C11 -66°; C9-C10-C11-C12 -179°; C9 on C16 equatorial; C3 on C21 equatorial                                 0.105
4          C1-N2-C3-N4 77°; N2-C3-N4-C5 172°; C3-N4-C5-C6 -168°; C8-C9-C10-C11 -159°; C9-C10-C11-C12 78°; C9 on C16 equatorial; C3 on C21 equatorial                                  0.105
5          C1-N2-C3-N4 168°; N2-C3-N4-C5 -50°; C3-N4-C5-C6 174°; C8-C9-C10-C11 -164°; C9-C10-C11-C12 69°; C9 on C16 equatorial; C3 on C21 equatorial; hydrogen bond N2-H···O7 2.07 Å  0.123

### CN[C@@]1(NC(C)=O)C[C@@H](C[C@H]2CCCS2)[C@H]2NCNC[C@H]21

conformer  shape                                                                                                                                                                 ΔE (eV)
1          C1-N2-C3-N4 -56°; N2-C3-N4-C5 -43°; C3-N4-C5-C6 174°; C8-C9-C10-C11 -176°; C9-C10-C11-C12 62°; C9 on C16 equatorial; C3 on C21 axial; hydrogen bond N2-H···O7 2.16 Å  0.000
2          C1-N2-C3-N4 -79°; N2-C3-N4-C5 177°; C3-N4-C5-C6 177°; C8-C9-C10-C11 38°; C9-C10-C11-C12 163°; C9 on C16 equatorial; C3 on C21 axial; hydrogen bond N2-H···N19 2.14 Å  0.062
3          C1-N2-C3-N4 45°; N2-C3-N4-C5 54°; C3-N4-C5-C6 -176°; C8-C9-C10-C11 179°; C9-C10-C11-C12 62°                                                                           0.097
4          C1-N2-C3-N4 -52°; N2-C3-N4-C5 -60°; C3-N4-C5-C6 -1°; C8-C9-C10-C11 -58°; C9-C10-C11-C12 -176°; C9 on C16 equatorial; C3 on C21 axial                                  0.160
5          C1-N2-C3-N4 49°; N2-C3-N4-C5 54°; C3-N4-C5-C6 -175°; C8-C9-C10-C11 -169°; C9-C10-C11-C12 68°                                                                          0.163

### CNC1(NC)[C@@H](S)C[C@@H](F)[C@@H]2C[C@@H](C(C)(C)C)CCSC[C@@]21N

conformer  shape                                                                                                                                                                                                                                                                                ΔE (eV)
1          C1-N2-C3-N4 -53°; N2-C3-N4-C5 -46°; C3-C6-S7-H33 -133°; C12-C13-C14-C15 -48°; C21-C22-N23-H56 124°; N2 on C3 axial; N4 on C3 equatorial; S7 on C6 equatorial; F10 on C9 equatorial; C12 on C11 equatorial; C21 on C22 axial; N23 on C22 equatorial; hydrogen bond N2-H···N23 2.17 Å  0.000
2          C1-N2-C3-N4 50°; N2-C3-N4-C5 51°; C3-C6-S7-H33 70°; C12-C13-C14-C15 -51°; C21-C22-N23-H56 65°; N2 on C3 axial; N4 on C3 equatorial; S7 on C6 axial; F10 on C9 axial; C12 on C11 axial; C21 on C22 equatorial; N23 on C22 axial                                                       0.042
3          C1-N2-C3-N4 -57°; N2-C3-N4-C5 -44°; C3-C6-S7-H33 82°; C12-C13-C14-C15 71°; C21-C22-N23-H56 -152°; N2 on C3 axial; N4 on C3 equatorial; S7 on C6 equatorial; F10 on C9 equatorial; C12 on C11 equatorial; C21 on C22 axial; N23 on C22 equatorial; hydrogen bond N23-H···N2 2.19 Å    0.168
4          C1-N2-C3-N4 83°; N2-C3-N4-C5 -66°; C3-C6-S7-H33 64°; C12-C13-C14-C15 -170°; C21-C22-N23-H56 58°; N2 on C3 axial; N4 on C3 equatorial; S7 on C6 axial; F10 on C9 axial; C12 on C11 axial; C21 on C22 equatorial; N23 on C22 axial                                                     0.182

### CNC1(NC)[C@@H](S)C[C@@H](F)[C@@H]2C[C@@H](C(C)(C)C)CCSC[C@]21N

conformer  shape                                                                                                                                                                                                                                                                             ΔE (eV)
1          C1-N2-C3-N4 31°; N2-C3-N4-C5 64°; C3-C6-S7-H33 133°; C12-C13-C14-C15 74°; C21-C22-N23-H56 -45°; N2 on C3 axial; N4 on C3 equatorial; S7 on C6 equatorial; F10 on C9 equatorial; C12 on C11 equatorial; C21 on C22 equatorial; N23 on C22 axial; hydrogen bond N4-H···N23 2.15 Å   0.000
2          C1-N2-C3-N4 20°; N2-C3-N4-C5 76°; C3-C6-S7-H33 132°; C12-C13-C14-C15 -48°; C21-C22-N23-H56 -46°; N2 on C3 axial; N4 on C3 equatorial; S7 on C6 equatorial; F10 on C9 equatorial; C12 on C11 equatorial; C21 on C22 equatorial; N23 on C22 axial; hydrogen bond N4-H···N23 2.10 Å  0.016
3          C1-N2-C3-N4 -70°; N2-C3-N4-C5 173°; C3-C6-S7-H33 91°; C12-C13-C14-C15 74°; C21-C22-N23-H56 -73°; N2 on C3 axial; N4 on C3 equatorial; S7 on C6 equatorial; F10 on C9 equatorial; C12 on C11 equatorial; C21 on C22 equatorial; N23 on C22 axial                                   0.060
4          C1-N2-C3-N4 30°; N2-C3-N4-C5 168°; C3-C6-S7-H33 -133°; C12-C13-C14-C15 -166°; C21-C22-N23-H56 -71°; N2 on C3 axial; N4 on C3 equatorial; S7 on C6 equatorial; F10 on C9 equatorial; C12 on C11 equatorial; C21 on C22 equatorial; N23 on C22 axial                                0.105
5          C1-N2-C3-N4 48°; N2-C3-N4-C5 54°; C3-C6-S7-H33 175°; C12-C13-C14-C15 65°; C21-C22-N23-H56 -34°                                                                                                                                                                                    0.126

### CNC1(NC)[C@@H](S)C[C@@H](F)[C@H]2C[C@H](C(C)(C)C)CCSC[C@@]21N

conformer  shape                                                                                                                                                                                                                                                                   ΔE (eV)
1          C1-N2-C3-N4 85°; N2-C3-N4-C5 -65°; C3-C6-S7-H33 -72°; C12-C13-C14-C15 -76°; C21-C22-N23-H56 50°; N2 on C3 axial; N4 on C3 equatorial; S7 on C6 axial; F10 on C9 axial; C12 on C11 equatorial; C21 on C22 equatorial; N23 on C22 axial; hydrogen bond N4-H···N23 2.18 Å  0.000
2          C1-N2-C3-N4 -57°; N2-C3-N4-C5 -56°; C3-C6-S7-H33 -19°; C12-C13-C14-C15 171°; C21-C22-N23-H56 -147°; hydrogen bond N23-H···N2 2.06 Å                                                                                                                                     0.178
3          C1-N2-C3-N4 84°; N2-C3-N4-C5 -59°; C3-C6-S7-H33 -79°; C12-C13-C14-C15 -85°; C21-C22-N23-H56 -162°; N2 on C3 axial; N4 on C3 equatorial; S7 on C6 axial; F10 on C9 axial; C12 on C11 equatorial; C21 on C22 equatorial; N23 on C22 axial                                 0.284
4          C1-N2-C3-N4 -60°; N2-C3-N4-C5 -52°; C3-C6-S7-H33 -25°; C12-C13-C14-C15 66°; C21-C22-N23-H56 -92°                                                                                                                                                                        0.322
5          C1-N2-C3-N4 -46°; N2-C3-N4-C5 -58°; C3-C6-S7-H33 -75°; C12-C13-C14-C15 153°; C21-C22-N23-H56 -159°; N2 on C3 axial; N4 on C3 equatorial; S7 on C6 axial; F10 on C9 axial; C12 on C11 equatorial; C21 on C22 equatorial; N23 on C22 axial                                0.371